Bond lengths and angles, calculated (isolated molecules, atoms numbered as in the SMILES, hydrogens last)

C1CC[C@]23NCN[C@@H]2CC[C@@H]3C1

bond: length (Å)
C1-C2: 1.524
C2-C3: 1.525
C3-C4: 1.534
C4-N5: 1.467
N5-C6: 1.500
C6-N7: 1.490
N7-C8: 1.454
C8-C9: 1.514
C9-C10: 1.566
C10-C11: 1.566
C11-C12: 1.525
C12-C1: 1.526
C8-C4: 1.521
C11-C4: 1.524
C1-H13: 1.091
C1-H14: 1.094
C2-H15: 1.093
C2-H16: 1.091
C3-H17: 1.092
C3-H18: 1.091
N5-H19: 1.014
C6-H20: 1.089
C6-H21: 1.089
N7-H22: 1.013
C8-H23: 1.098
C9-H24: 1.090
C9-H25: 1.087
C10-H26: 1.090
C10-H27: 1.089
C11-H28: 1.095
C12-H29: 1.093
C12-H30: 1.093

angle: value (degrees)
C2-C1-C12: 110.5
C1-C2-C3: 110.3
C2-C3-C4: 110.6
C3-C4-N5: 107.7
C3-C4-C8: 113.9
C3-C4-C11: 110.4
N5-C4-C8: 101.6
N5-C4-C11: 122.7
C8-C4-C11: 100.3
C4-N5-C6: 102.9
N5-C6-N7: 109.9
C6-N7-C8: 101.4
N7-C8-C9: 127.5
N7-C8-C4: 104.6

Clc1cnc(C[C@H]2COCSC2)nc1/N=C\c1ccccc1

bond: length (Å)
Cl1-C2: 1.719
C2:C3: 1.381
C3:N4: 1.335
N4:C5: 1.335
C5-C6: 1.498
C6-C7: 1.536
C7-C8: 1.525
C8-O9: 1.416
O9-C10: 1.401
C10-S11: 1.808
S11-C12: 1.809
C5:N13: 1.337
N13:C14: 1.332
C14-N15: 1.391
N15=C16: 1.275
C16-C17: 1.476
C17:C18: 1.397
C18:C19: 1.389
C19:C20: 1.392
C20:C21: 1.391
C21:C22: 1.389
C14:C2: 1.397
C22:C17: 1.396
C12-C7: 1.526
C3-H23: 1.082
C6-H24: 1.090
C6-H25: 1.091
C7-H26: 1.093
C8-H27: 1.088
C8-H28: 1.100
C10-H29: 1.086
C10-H30: 1.096
C12-H31: 1.093
C12-H32: 1.089
C16-H33: 1.088
C18-H34: 1.081
C19-H35: 1.081
C20-H36: 1.080
C21-H37: 1.080
C22-H38: 1.082

angle: value (degrees)
Cl1-C2-C3: 121.3
Cl1-C2-C14: 121.2
C3-C2-C14: 117.4
C2-C3-N4: 122.3
C3-N4-C5: 116.2
N4-C5-C6: 117.0
N4-C5-N13: 126.0
C6-C5-N13: 117.0
C5-C6-C7: 111.9
C6-C7-C8: 108.4
C6-C7-C12: 111.6
C8-C7-C12: 110.7
C7-C8-O9: 113.6
C8-O9-C10: 112.0

COc1cnc(O)cc1N

bond: length (Å)
C1-O2: 1.414
O2-C3: 1.367
C3:C4: 1.376
C4:N5: 1.350
N5:C6: 1.315
C6-O7: 1.355
C6:C8: 1.395
C8:C9: 1.383
C9-N10: 1.375
C9:C3: 1.413
C1-H11: 1.091
C1-H12: 1.085
C1-H13: 1.091
C4-H14: 1.080
O7-H15: 0.963
C8-H16: 1.080
N10-H17: 1.005
N10-H18: 1.004

angle: value (degrees)
C1-O2-C3: 116.0
O2-C3-C4: 126.1
O2-C3-C9: 114.9
C4-C3-C9: 119.0
C3-C4-N5: 123.2
C4-N5-C6: 116.9
N5-C6-O7: 117.5
N5-C6-C8: 124.9
O7-C6-C8: 117.6
C6-C8-C9: 118.1
C8-C9-N10: 123.2
C8-C9-C3: 117.8
N10-C9-C3: 119.0

CSc1ncccc1CN

bond: length (Å)
C1-S2: 1.796
S2-C3: 1.764
C3:N4: 1.328
N4:C5: 1.340
C5:C6: 1.382
C6:C7: 1.393
C7:C8: 1.385
C8-C9: 1.508
C9-N10: 1.463
C8:C3: 1.410
C1-H11: 1.085
C1-H12: 1.085
C1-H13: 1.087
C5-H14: 1.082
C6-H15: 1.080
C7-H16: 1.083
C9-H17: 1.090
C9-H18: 1.091
N10-H19: 1.012
N10-H20: 1.013

angle: value (degrees)
C1-S2-C3: 100.9
S2-C3-N4: 118.1
S2-C3-C8: 117.9
N4-C3-C8: 124.0
C3-N4-C5: 117.7
N4-C5-C6: 123.4
C5-C6-C7: 118.0
C6-C7-C8: 120.2
C7-C8-C9: 121.5
C7-C8-C3: 116.6
C9-C8-C3: 121.9
C8-C9-N10: 115.3

CN(C)C[C@H](N=O)Oc1ccccc1

bond: length (Å)
C1-N2: 1.455
N2-C3: 1.453
N2-C4: 1.451
C4-C5: 1.519
C5-N6: 1.510
N6=O7: 1.201
C5-O8: 1.389
O8-C9: 1.372
C9:C10: 1.393
C10:C11: 1.386
C11:C12: 1.393
C12:C13: 1.387
C13:C14: 1.394
C14:C9: 1.390
C1-H15: 1.100
C1-H16: 1.086
C1-H17: 1.088
C3-H18: 1.088
C3-H19: 1.101
C3-H20: 1.089
C4-H21: 1.090
C4-H22: 1.102
C5-H23: 1.094
C10-H24: 1.080
C11-H25: 1.081
C12-H26: 1.080
C13-H27: 1.081
C14-H28: 1.079

angle: value (degrees)
C1-N2-C3: 109.8
C1-N2-C4: 112.3
C3-N2-C4: 109.6
N2-C4-C5: 112.8
C4-C5-N6: 106.4
C4-C5-O8: 110.0
N6-C5-O8: 113.5
C5-N6-O7: 113.7
C5-O8-C9: 118.6
O8-C9-C10: 115.1
O8-C9-C14: 124.5
C10-C9-C14: 120.4
C9-C10-C11: 119.8
C10-C11-C12: 120.4

CC(=O)N[C@H]1CCC[C@H](N)O1

bond: length (Å)
C1-C2: 1.508
C2=O3: 1.220
C2-N4: 1.356
N4-C5: 1.440
C5-C6: 1.517
C6-C7: 1.524
C7-C8: 1.525
C8-C9: 1.523
C9-N10: 1.436
C9-O11: 1.441
O11-C5: 1.413
C1-H12: 1.088
C1-H13: 1.087
C1-H14: 1.087
N4-H15: 1.004
C5-H16: 1.095
C6-H17: 1.090
C6-H18: 1.093
C7-H19: 1.094
C7-H20: 1.089
C8-H21: 1.089
C8-H22: 1.091
C9-H23: 1.088
N10-H24: 1.010
N10-H25: 1.010

angle: value (degrees)
C1-C2-O3: 122.2
C1-C2-N4: 115.9
O3-C2-N4: 122.0
C2-N4-C5: 121.6
N4-C5-C6: 113.0
N4-C5-O11: 104.6
C6-C5-O11: 111.4
C5-C6-C7: 109.3
C6-C7-C8: 109.5
C7-C8-C9: 111.4
C8-C9-N10: 111.1
C8-C9-O11: 110.2
N10-C9-O11: 114.4
C9-O11-C5: 113.8